## Tautomeric equilibria, computed (gas phase, 298.15 K, ±1.5 kJ/mol)

tautomer A: tautomer B | ΔH (A to B) (kJ/mol) | ΔG (A to B) (kJ/mol)
O=C1CSC=C1CO: OCc1cscc1O | -3.0 | -0.4